**Calculated isomers of C11H11NO3S (gas phase, 298.15 K, machine-learned potential, ±1.1 kJ/mol)**

isomer: ΔH relative to the lowest isomer listed (kJ/mol)
- C=C(CO/C=C\S)c1ccc([N+](=O)[O-])cc1: 0.0
- C=C(CO/C=C/S)c1ccc([N+](=O)[O-])cc1: 14.0